**Effects of one substituent (computed, gas phase, 298.15 K, ±0.7 kcal/mol)**

Bond dissociation enthalpy:

substituent: molecule; product; bond dissociation enthalpy (kcal/mol)
- bromo: O=Cc1cccc(C(=O)CBr)c1; O=[C]c1cccc(C=O)c1 + [CH2]Br; 81.7
- carbamoyl: NC(=O)CC(=O)c1cccc(C=O)c1; [CH2]C(N)=O + O=[C]c1cccc(C=O)c1; 82.1
- tert-butyl: CC(C)(C)CC(=O)c1cccc(C=O)c1; [CH2]C(C)(C)C + O=[C]c1cccc(C=O)c1; 84.5
- methylsulfonyl: CS(=O)(=O)CC(=O)c1cccc(C=O)c1; [CH2]S(C)(=O)=O + O=[C]c1cccc(C=O)c1; 85.9
- benzyl: O=Cc1cccc(C(=O)CCc2ccccc2)c1; O=[C]c1cccc(C=O)c1 + [CH2]Cc1ccccc1; 86.3

- H: c1cc(C2CO2)[nH]n1; [c]1cn[nH]c1C1CO1 + [H]; 120.7
- dihydroxyboryl: OB(O)c1cc(C2CO2)[nH]n1; OB(O)c1[c]c(C2CO2)[nH]n1 + [H]; 121.0
- cyanomethyl: N#CCc1cc(C2CO2)[nH]n1; N#CCc1[c]c(C2CO2)[nH]n1 + [H]; 121.5
- cyano: N#Cc1cc(C2CO2)[nH]n1; N#Cc1[c]c(C2CO2)[nH]n1 + [H]; 122.2
- formyl: O=Cc1cc(C2CO2)[nH]n1; O=Cc1[c]c(C2CO2)[nH]n1 + [H]; 122.2

Hydration of the carbonyl group with O:

substituent: molecule; product; reaction enthalpy (kcal/mol)
- chloromethyl: CC(=O)OCC(=O)CCl; CC(=O)OCC(O)(O)CCl; -9.6
- carboxymethyl: CC(=O)OCC(=O)CC(=O)O; CC(=O)OCC(O)(O)CC(=O)O; -9.1
- 4-nitrophenyl: CC(=O)OCC(=O)c1ccc([N+](=O)[O-])cc1; CC(=O)OCC(O)(O)c1ccc([N+](=O)[O-])cc1; -7.5
- 4-(trifluoromethyl)phenyl: CC(=O)OCC(=O)c1ccc(C(F)(F)F)cc1; CC(=O)OCC(O)(O)c1ccc(C(F)(F)F)cc1; -7.0
- ethyl: CCC(=O)COC(C)=O; CCC(O)(O)COC(C)=O; -6.9